Geometry and vibrations of CC[C@]1(/C=N\O)CCC[C@H]2[C@@H](C(=O)N[C@H]3C[C@@H]3N)CN(C)C[C@]21C, C18H32N4O2 (calculated, gas phase, Å, at the energy minimum):

56
CC[C@]1(/C=N\O)CCC[C@H]2[C@@H](C(=O)N[C@H]3C[C@@H]3N)CN(C)C[C@]21C C18H32N4O2
C -3.415 -0.950 -2.698
H -1.865 -1.467 -1.310
C 0.790 0.328 -1.344
H 4.662 -5.656 1.671
H -4.184 -0.191 -2.846
H -0.456 2.702 -0.299
H 5.473 -2.884 1.338
H 0.476 -0.326 2.039
H 2.842 -4.060 2.445
C 0.097 3.639 2.112
H -3.902 -1.924 -2.715
H -4.269 0.990 -0.563
H -0.866 4.105 2.315
N -3.712 2.744 -1.165
C 4.478 -2.768 1.739
N 2.229 -1.925 1.023
C 0.053 -0.046 -0.055
N 4.097 -5.130 1.018
C 2.299 -0.562 0.980
O 3.346 0.033 0.799
H -1.562 0.365 2.277
C 1.179 1.607 1.501
H -2.098 -0.978 1.256
H 0.602 4.219 1.323
C -0.107 0.246 -2.570
H -0.201 -1.110 -0.122
C -0.940 2.183 0.541
H 4.377 -2.113 2.589
H 1.786 1.697 2.402
C 0.965 0.137 1.179
H 1.318 -2.347 1.077
C 3.564 -3.951 1.641
C -3.407 1.522 -0.955
H -1.866 2.719 0.753
H -3.062 0.496 1.384
H -0.994 2.156 -2.245
H -1.967 1.130 -3.253
C -2.044 0.108 1.337
C 3.352 -2.761 0.750
H 1.184 1.343 -1.266
O -2.660 3.531 -1.658
H -0.397 -0.791 -2.758
H 3.360 -5.738 0.691
H 0.444 0.578 -3.451
H -3.088 4.384 -1.756
H -3.365 -0.997 -0.560
C -2.150 0.687 -1.147
H -2.737 -0.905 -3.548
N -0.103 2.254 1.733
C -1.274 0.730 0.163
H 1.658 -0.325 -1.460
H 1.744 2.095 0.693
C -1.328 1.130 -2.371
H 3.621 -2.891 -0.290
C -2.683 -0.751 -1.375
H 0.704 3.688 3.014

Vibrational wavenumbers, cm⁻¹: 17, 38, 47, 61, 74, 79, 106, 118, 138, 142, 150, 181, 198, 204, 218, 234, 245, 252, 262, 267, 283, 300, 315, 324, 332, 337, 350, 372, 382, 402, 410, 414, 417, 446, 451, 460, 482, 496, 525, 527, 551, 587, 638, 701, 737, 746, 790, 799, 808, 812, 833, 837, 870, 892, 900, 908, 916, 924, 940, 942, 950, 972, 976, 983, 1001, 1009, 1033, 1042, 1054, 1062, 1066, 1077, 1088, 1102, 1111, 1117, 1124, 1139, 1150, 1154, 1170, 1180, 1187, 1194, 1210, 1220, 1236, 1239, 1250, 1258, 1275, 1276, 1293, 1309, 1319, 1326, 1333, 1338, 1347, 1357, 1365, 1368, 1369, 1380, 1391, 1396, 1400, 1403, 1417, 1419, 1427, 1437, 1461, 1484, 1490, 1494, 1496, 1501, 1505, 1506, 1508, 1513, 1514, 1517, 1527, 1530, 1534, 1664, 1700, 1749, 2940, 2964, 2965, 3001, 3032, 3037, 3037, 3041, 3050, 3058, 3069, 3071, 3076, 3077, 3081, 3087, 3097, 3102, 3106, 3112, 3119, 3122, 3137, 3140, 3142, 3161, 3164, 3262, 3512, 3598, 3629, 3836
Zero-point energy: 13.577 eV
Entropy at 298.15 K (vibrations below 60 cm^-1 counted as 60): 682.7 J/(mol K)
Rotational constants (GHz): 0.411, 0.136, 0.116